# Bonds broken and formed (computed, gas phase, 298.15 K, bond dissociation enthalpies in kJ/mol, ±3 kJ/mol)

CC(=O)Nc1cccc(NCC#N)c1 + [H][H] (hydrogen) -> CNc1cccc(NC(C)=O)c1 + C#N (hydrogen cyanide)
Broken: C-C in CC(=O)Nc1cccc(NCC#N)c1 455.1, H-H in [H][H] (hydrogen) 435.4
Formed: C-H in CNc1cccc(NC(C)=O)c1 382.3, C-H in C#N (hydrogen cyanide) 528.3
ΔH = 890.5 - 910.6 = -20.1 kJ/mol

CC(=O)Nc1cccc(NCC=O)c1 + OO (hydrogen peroxide) -> O=CO (formic acid) + CC(=O)Nc1cccc(NCO)c1
Broken: C-C in CC(=O)Nc1cccc(NCC=O)c1 316.5, O-O in OO (hydrogen peroxide) 209.5
Formed: C-O in O=CO (formic acid) 456.8, C-O in CC(=O)Nc1cccc(NCO)c1 378.1
ΔH = 526.0 - 834.9 = -308.9 kJ/mol